**Calculated conformers (gas phase, atoms numbered as in the SMILES, hydrogens last, from a machine-learned potential, ±0.1 kcal/mol)**

NCc1cccc(C(=O)NCc2ccccc2)c1

conformer	shape	relative energy (kcal/mol)
1	H19-N1-C2-C3 -67°; N1-C2-C3-C4 139°; C6-C7-C8-O9 19°; C7-C8-N10-C11 177°; C8-N10-C11-C12 -93°	0.00
2	H19-N1-C2-C3 177°; N1-C2-C3-C4 -45°; C6-C7-C8-O9 155°; C7-C8-N10-C11 -177°; C8-N10-C11-C12 91°	0.27
3	H19-N1-C2-C3 66°; N1-C2-C3-C4 45°; C6-C7-C8-O9 155°; C7-C8-N10-C11 -174°; C8-N10-C11-C12 92°	0.32
4	H19-N1-C2-C3 68°; N1-C2-C3-C4 39°; C6-C7-C8-O9 161°; C7-C8-N10-C11 -175°; C8-N10-C11-C12 93°	0.33
5	H19-N1-C2-C3 -59°; N1-C2-C3-C4 -92°; C6-C7-C8-O9 -159°; C7-C8-N10-C11 173°; C8-N10-C11-C12 -90°	0.56

C/N=C(/CCC(=O)O)OC(C)=O

conformer	shape	relative energy (kcal/mol)
1	N2-C3-C4-C5 3°; C3-C4-C5-C6 68°; C4-C5-C6-O7 21°; C5-C6-O8-H20 -178°; N2-C3-O9-C10 103°	0.00
2	N2-C3-C4-C5 0°; C3-C4-C5-C6 179°; C4-C5-C6-O7 -2°; C5-C6-O8-H20 180°; N2-C3-O9-C10 81°	0.59

C/N=C(\CCC(=O)O)OC(C)=O

conformer	shape	relative energy (kcal/mol)
1	N2-C3-C4-C5 -97°; C3-C4-C5-C6 67°; C4-C5-C6-O7 89°; C5-C6-O8-H20 3°; N2-C3-O9-C10 76°; hydrogen bond O8-H···O12 1.81 Å	0.00
2	N2-C3-C4-C5 -121°; C3-C4-C5-C6 68°; C4-C5-C6-O7 18°; C5-C6-O8-H20 -180°; N2-C3-O9-C10 81°	0.58
3	N2-C3-C4-C5 113°; C3-C4-C5-C6 79°; C4-C5-C6-O7 28°; C5-C6-O8-H20 -177°; N2-C3-O9-C10 105°	1.21
4	N2-C3-C4-C5 163°; C3-C4-C5-C6 -173°; C4-C5-C6-O7 1°; C5-C6-O8-H20 180°; N2-C3-O9-C10 108°	1.87
5	N2-C3-C4-C5 -161°; C3-C4-C5-C6 61°; C4-C5-C6-O7 4°; C5-C6-O8-H20 -180°; N2-C3-O9-C10 29°	2.10

CC(=O)OCNC(=O)[C@@H](N)C(C)(C)C

conformer	shape	relative energy (kcal/mol)
1	C1-C2-O4-C5 -180°; C2-O4-C5-N6 -70°; O4-C5-N6-C7 -95°; C5-N6-C7-O8 -2°; N6-C7-C9-N10 -25°	0.00
2	C1-C2-O4-C5 180°; C2-O4-C5-N6 70°; O4-C5-N6-C7 95°; C5-N6-C7-O8 3°; N6-C7-C9-N10 13°	0.83
3	C1-C2-O4-C5 -180°; C2-O4-C5-N6 67°; O4-C5-N6-C7 88°; C5-N6-C7-O8 12°; N6-C7-C9-N10 -23°	2.52
4	C1-C2-O4-C5 -177°; C2-O4-C5-N6 178°; O4-C5-N6-C7 -82°; C5-N6-C7-O8 -11°; N6-C7-C9-N10 139°	2.90
5	C1-C2-O4-C5 178°; C2-O4-C5-N6 -179°; O4-C5-N6-C7 89°; C5-N6-C7-O8 4°; N6-C7-C9-N10 18°; hydrogen bond N6-H···N10 2.08 Å	2.91

O=C1N[C@@H](C(F)F)[C@H]1CF

conformer	shape	relative energy (kcal/mol)
1	N3-C4-C5-F6 171°; C4-C8-C9-F10 53°	0.00
2	N3-C4-C5-F6 -71°; C4-C8-C9-F10 -66°	0.94
3	N3-C4-C5-F6 -176°; C4-C8-C9-F10 -73°	1.79
4	N3-C4-C5-F6 174°; C4-C8-C9-F10 179°	3.15
5	N3-C4-C5-F6 168°; C4-C8-C9-F10 -84°	3.55

CO[C@@H]1O[C@@H]1[SiH3]

conformer	shape	relative energy (kcal/mol)
1	C1-O2-C3-O4 -76°	0.00
2	C1-O2-C3-O4 171°	2.34